Reaction enthalpies from bond strengths (calculated, isolated molecules, 298.15 K, bond dissociation enthalpies in kcal/mol, ±0.5 kcal/mol)

CS(=O)(=O)c1cccc(C=O)c1 + C → Cc1cccc(S(C)(=O)=O)c1 + C=O
Broken: C-C in CS(=O)(=O)c1cccc(C=O)c1 98.4, C-H in C 104.7
Formed: C-C in Cc1cccc(S(C)(=O)=O)c1 104.0, C-H in C=O 88.1
ΔH = 203.1 - 192.1 = 11.0 kcal/mol

C=CCC(=O)Cl + S → C=CCC(=O)S + Cl
Broken: C-Cl in C=CCC(=O)Cl 84.2, S-H in S 90.9
Formed: C-S in C=CCC(=O)S 74.0, Cl-H in Cl 103.0
ΔH = 175.1 - 177.0 = -1.9 kcal/mol

CNC1CCOCC1 + N → NC1CCOCC1 + CN
Broken: C-N in CNC1CCOCC1 83.0, N-H in N 107.2
Formed: C-N in NC1CCOCC1 86.6, N-H in CN 99.5
ΔH = 190.2 - 186.1 = 4.1 kcal/mol